Enthalpies of isomers of C14H16O2 (computed, isolated molecules, 298.15 K, ±0.011 eV)

isomer	ΔH relative to the lowest isomer listed (eV)
CC(=O)C/C=C/C(=O)CCc1ccccc1	0.012
CC(=O)C/C=C\C(=O)CCc1ccccc1	0.000